Isomers of C16H28O2 (computed, isolated molecules, 298.15 K, machine-learned potential, ±0.8 kcal/mol)

isomer                                              relative enthalpy (kcal/mol)
CC[C@@H]1CC[C@@]23CCCO[C@]2(CCO)CCC[C@@H]13         0.0
CC(C)(C)[C@@]1(C(=O)C2CCCCC2)CCCCO1                 1.5
O[C@@H]([C@@H]1CCOC1)[C@@H]1CC[C@H]2CCCCC[C@@H]2C1  5.3
CC(C)[C@@H]1CC[C@@H](/C=C(/O)[C@@H]2OCCC[C@H]2C)C1  10.1
CO[C@@H]1CCC[C@@H]1CC[C@@H]1CO[C@@H]2CCCC[C@H]12    12.4